## Electron affinities of radicals, calculated (gas phase, 298.15 K, ±2 kJ/mol)

| radical | anion | electron affinity (kJ/mol) |
| --- | --- | --- |
| [CH2]C(=O)NCC=CC#CC | [CH2-]C(=O)NCC=CC#CC | 158 |
| CC#CCC=C[CH]C(C)=O | CC#CCC=C[CH-]C(C)=O | 172 |
| [CH2]C(=O)CC=CCC#CC | [CH2-]C(=O)CC=CCC#CC | 191 |
| [CH2]C(=O)C=CCC(C)C | [CH2-]C(=O)C=CCC(C)C | 192 |
| [CH2]C(=O)C=CCC1CCC1 | [CH2-]C(=O)C=CCC1CCC1 | 192 |
| [CH2]C(=O)C=CCCC(=O)O | [CH2-]C(=O)C=CCCC(=O)O | 204 |
| [CH2]C(=O)C=CCCc1ccccc1 | [CH2-]C(=O)C=CCCc1ccccc1 | 210 |
| CC(=O)C=CC[CH]C(=O)O | CC(=O)C=CC[CH-]C(=O)O | 213 |
| CC#CC=CC[S] | CC#CC=CC[S-] | 214 |
| [CH2]C(=O)C=CCC(F)(F)F | [CH2-]C(=O)C=CCC(F)(F)F | 225 |
| CC(=O)C=C[CH]C(N)=O | CC(=O)C=C[CH-]C(N)=O | 231 |
| [CH2]C(=O)C=CCC(N)=O | [CH2-]C(=O)C=CCC(N)=O | 255 |
| CC#CC=CC[N]C(C)=O | CC#CC=CC[N-]C(C)=O | 270 |
| CC(=O)C=CCC([NH])=O | CC(=O)C=CCC([NH-])=O | 317 |
| CC(=O)C=CCCC([O])=O | CC(=O)C=CCCC(=O)[O-] | 366 |